Computed bonds broken and formed (gas phase, 298.15 K, bond dissociation enthalpies in kcal/mol, machine-learned potential, ±0.5 kcal/mol)

OCc1cccnc1 + CCl → C + OCc1ccc(Cl)nc1
Broken: H-C in OCc1cccnc1 107.4, C-Cl in CCl 83.6
Formed: H-C in C 104.7, C-Cl in OCc1ccc(Cl)nc1 92.9
ΔH = 191.0 - 197.6 = -6.6 kcal/mol

Oc1ccccn1 + Cl → Oc1cccc(Cl)n1 + [H][H]
Broken: C-H in Oc1ccccn1 108.5, Cl-H in Cl 103.0
Formed: C-Cl in Oc1cccc(Cl)n1 93.7, H-H in [H][H] 104.1
ΔH = 211.5 - 197.8 = 13.7 kcal/mol

Oc1cccnc1 + BrBr → Br + Oc1cnccc1Br
Broken: H-C in Oc1cccnc1 113.1, Br-Br in BrBr 46.0
Formed: H-Br in Br 87.2, C-Br in Oc1cnccc1Br 83.3
ΔH = 159.1 - 170.5 = -11.4 kcal/mol

Sc1ccccn1 + OO → O + Oc1ccc(S)nc1
Broken: H-C in Sc1ccccn1 114.1, O-O in OO 50.1
Formed: H-O in O 118.6, C-O in Oc1ccc(S)nc1 111.2
ΔH = 164.2 - 229.8 = -65.6 kcal/mol